Computed isomers (gas phase, 298.15 K):

C8H15FO2 (±0.5 kcal/mol):

isomer	ΔH relative to the lowest isomer listed (kcal/mol)
CC(C)CC(=O)C[C@@H](O)CF	0.0
COC(F)(CC1CCC1)OC	25.5

C18H29N5O (±0.3 kcal/mol):

isomer	ΔH relative to the lowest isomer listed (kcal/mol)
CN(C)[C@H]1[C@@H](NC(=O)c2cccnn2)CC[C@@H]1N(C)C1CCCC1	0.0
CN(C)[C@@H]1[C@@H](NC(=O)c2cccnn2)CC[C@H]1N(C)C1CCCC1	1.8
CN(C)[C@@H]1[C@@H](NC(=O)c2cccnn2)CC[C@@H]1N(C)C1CCCC1	4.0
CN(C)[C@@H]1[C@H](NC(=O)c2cccnn2)CC[C@@H]1N(C)C1CCCC1	5.8

C8H11NO5 (±0.2 kcal/mol):

isomer	ΔH relative to the lowest isomer listed (kcal/mol)
C=C[C@@H](CC(=O)O)OC/C=C/[N+](=O)[O-]	0.0
C=C[C@@H](CC(=O)O)OC/C=C\[N+](=O)[O-]	0.2

C11H14O2 (±0.6 kcal/mol):

isomer	ΔH relative to the lowest isomer listed (kcal/mol)
O=C(O)CCCCc1ccccc1	0.0
COC(=O)CCCc1ccccc1	9.6
CC(C)c1cccc(C(=O)CO)c1	15.2
CC(=O)[C@@H](CO)Cc1ccccc1	17.2
O=C(CCO)CCc1ccccc1	18.3
C=C[C@@H](O)[C@@H](O)Cc1ccccc1	31.9
COc1ccc(/C=C/[C@@H](C)O)cc1	37.9
COc1ccc(/C=C/CCO)cc1	40.7
OCc1cccc(OCC2CC2)c1	50.0
C=C[C@@H](C#CC)OC(=O)CC1CC1	85.3
C#CC[C@@H](C=C)OC(=O)CC1CC1	85.5
COOC/C=C/Cc1ccccc1	99.9

C7H10O (±0.4 kcal/mol):

isomer	ΔH relative to the lowest isomer listed (kcal/mol)
C=C/C=C/OCC=C	0.0
C=COC(C=C)C=C	3.9
C=CC/C=C/[C@@H]1CO1	8.3
C#CC/C=C/COC	19.3

C14H24O2 (±0.7 kcal/mol):

isomer	ΔH relative to the lowest isomer listed (kcal/mol)
CC(=O)O[C@@H]1CCC[C@@H]2CC[C@H](C)C[C@@H]2C1	0.0
CC(=O)[C@@H]1CC[C@H](C)[C@@H]2CCCC[C@@]2(O)C1	10.4
CC(C)(C)[C@@H]1C[C@H](C2CC2)CC[C@H]1C(=O)O	15.9
CC(C)[C@@]12C[C@H]3CCC[C@@H]3C[C@@H]1COCO2	23.8
C=C[C@@]1(C(C)(C)C)CCCC[C@H]1C(=O)OC	24.5
C1CCC(C[C@@H]2CC[C@H]3COCC[C@@H]3O2)C1	24.9
O=C[C@@H]1CCCC[C@@H]2CCC[C@@H](O)CC[C@@H]21	31.8
C1CO[C@@H]2C[C@@H]3CCOC[C@H]3CCC[C@H]2C1	31.9
CC[C@@H]1C[C@@H](C(=O)[C@H]2C[C@H]2CO)CC[C@H]1C	32.8
C1CC[C@@H]2CCOCC[C@@]23CCC[C@@H]3OC1	43.1
OCC[C@@]12CCCC[C@H]3CCOC[C@]31CC2	44.3
C1COCC[C@@H](O[C@@H]2CCC[C@@H]3CC[C@@H]32)C1	53.1

C9H15NO (±0.2 kcal/mol):

isomer	ΔH relative to the lowest isomer listed (kcal/mol)
C=CO[C@@H](/C=C/CN)C(=C)C	0.0
C=CO[C@@H](/C=C\CN)C(=C)C	1.7

C17H18O (±0.3 kcal/mol):

isomer	ΔH relative to the lowest isomer listed (kcal/mol)
OCc1cccc(/C=C\CCc2ccccc2)c1	0.0
OCc1cccc(/C=C/CCc2ccccc2)c1	0.5